Calculated bonds broken and formed (isolated molecules, 298.15 K, bond dissociation enthalpies in kJ/mol, ±2 kJ/mol)

O=P(O)(O)OC=Cc1ccc(C(F)(F)F)cc1 + hydrogen peroxide, OO → water, O + O=P(O)(O)OC(O)=Cc1ccc(C(F)(F)F)cc1; broken H-C in O=P(O)(O)OC=Cc1ccc(C(F)(F)F)cc1 467.3, O-O in hydrogen peroxide, OO 209.5; formed H-O in water, O 496.4, C-O in O=P(O)(O)OC(O)=Cc1ccc(C(F)(F)F)cc1 487.0; ΔH 676.8 - 983.4 = -306.6 kJ/mol

CC(C)(C)CC(O)CC=O + hydrogen chloride, Cl → CC(C)(C)CC(O)CCl + formaldehyde, C=O; broken C-C in CC(C)(C)CC(O)CC=O 360.6, Cl-H in hydrogen chloride, Cl 431.1; formed C-Cl in CC(C)(C)CC(O)CCl 363.2, C-H in formaldehyde, C=O 368.5; ΔH 791.7 - 731.7 = 60.0 kJ/mol

C#CC1CC(=O)N(C(C)(C)C)C1 + hydrogen peroxide, OO → hydroxyacetylene, C#CO + CC(C)(C)N1CC(O)CC1=O; broken C-C in C#CC1CC(=O)N(C(C)(C)C)C1 513.3, O-O in hydrogen peroxide, OO 209.5; formed C-O in hydroxyacetylene, C#CO 512.3, C-O in CC(C)(C)N1CC(O)CC1=O 394.3; ΔH 722.8 - 906.6 = -183.8 kJ/mol

CC(C)(C)c1ncc([N+](=O)[O-])cn1 + hydrogen sulfide, S → CC(C)(C)S + O=[N+]([O-])c1cncnc1; broken C-C in CC(C)(C)c1ncc([N+](=O)[O-])cn1 421.2, S-H in hydrogen sulfide, S 380.5; formed C-S in CC(C)(C)S 305.4, C-H in O=[N+]([O-])c1cncnc1 461.0; ΔH 801.7 - 766.4 = 35.3 kJ/mol